Proton affinities (computed, isolated molecules, 298.15 K, ±0.02 eV):

**CC(=O)c1cc(C=O)on1**

ion formed: atom, proton affinity (eV)
- CC(=O)c1cc(C=O)o[nH+]1: N, 8.427
- CC(=[OH+])c1cc(C=O)on1: O, 8.238
- CC(=O)c1cc(C=[OH+])on1: O, 7.994

**CC(=O)c1cc(O)on1**

- CC(=O)c1cc(O)o[nH+]1: N, 8.822
- CC(=[OH+])c1cc(O)on1: O, 8.496
- CC(=O)c1cc([OH2+])on1: O, 6.639

**CC(=O)c1cc(S)on1**

- CC(=O)c1cc(S)o[nH+]1: N, 8.809
- CC(=[OH+])c1cc(S)on1: O, 8.479
- CC(=O)c1cc([SH2+])on1: S, 7.388